Enthalpies of homolysis (calculated, gas phase, 298.15 K, some bonds left out, from a machine-learned potential, ±0.02 eV):

CC(=O)NC1CCC(=O)C(C=O)C1:

{"bond": "N-H", "radicals_formed": "CC(=O)[N]C1CCC(=O)C(C=O)C1 + hydrogen atom ([H])", "enthalpy_of_homolysis_ev": 4.743}
{"bond": "C-H", "radicals_formed": "CC(=O)NC1[CH]CC(=O)C(C=O)C1 + hydrogen atom ([H])", "enthalpy_of_homolysis_ev": 4.345}
{"bond": "C-H", "radicals_formed": "CC(=O)NC1[CH]C(C=O)C(=O)CC1 + hydrogen atom ([H])", "enthalpy_of_homolysis_ev": 4.313}
{"bond": "C-H", "radicals_formed": "[CH2]C(=O)NC1CCC(=O)C(C=O)C1 + hydrogen atom ([H])", "enthalpy_of_homolysis_ev": 4.263}
{"bond": "C-N", "radicals_formed": "acetyl radical (C[C]=O) + [NH]C1CCC(=O)C(C=O)C1", "enthalpy_of_homolysis_ev": 4.258}
{"bond": "C-N", "radicals_formed": "CC([NH])=O + O=CC1C[CH]CCC1=O", "enthalpy_of_homolysis_ev": 4.243}
{"bond": "C-H", "radicals_formed": "CC(=O)N[C]1CCC(=O)C(C=O)C1 + hydrogen atom ([H])", "enthalpy_of_homolysis_ev": 4.117}
{"bond": "C-H", "radicals_formed": "CC(=O)NC1C[CH]C(=O)C(C=O)C1 + hydrogen atom ([H])", "enthalpy_of_homolysis_ev": 3.996}
{"bond": "C-H", "radicals_formed": "CC(=O)NC1CCC(=O)C([C]=O)C1 + hydrogen atom ([H])", "enthalpy_of_homolysis_ev": 3.977}
{"bond": "C-C", "radicals_formed": "methyl radical ([CH3]) + O=[C]NC1CCC(=O)C(C=O)C1", "enthalpy_of_homolysis_ev": 3.852}
{"bond": "C-H", "radicals_formed": "CC(=O)NC1CCC(=O)[C](C=O)C1 + hydrogen atom ([H])", "enthalpy_of_homolysis_ev": 3.765}
{"bond": "C-C", "radicals_formed": "CC(=O)NC1C[CH]C(=O)CC1 + formyl radical ([CH]=O)", "enthalpy_of_homolysis_ev": 3.266}

CC(C=O)N=O:

{"bond": "C-H", "radicals_formed": "CC([C]=O)N=O + hydrogen atom ([H])", "enthalpy_of_homolysis_ev": 3.782}
{"bond": "C-H", "radicals_formed": "C[C](C=O)N=O + hydrogen atom ([H])", "enthalpy_of_homolysis_ev": 2.686}
{"bond": "C-C", "radicals_formed": "methyl radical ([CH3]) + O=C[CH]N=O", "enthalpy_of_homolysis_ev": 2.446}
{"bond": "C-C", "radicals_formed": "C[CH]N=O + formyl radical ([CH]=O)", "enthalpy_of_homolysis_ev": 2.167}
{"bond": "C-N", "radicals_formed": "C[CH]C=O + [N]=O", "enthalpy_of_homolysis_ev": 1.195}

CCC(C)OC:

{"bond": "C-H", "radicals_formed": "[CH2]C(CC)OC + hydrogen atom ([H])", "enthalpy_of_homolysis_ev": 4.419}
{"bond": "C-H", "radicals_formed": "[CH2]CC(C)OC + hydrogen atom ([H])", "enthalpy_of_homolysis_ev": 4.398}
{"bond": "C-H", "radicals_formed": "C[CH]C(C)OC + hydrogen atom ([H])", "enthalpy_of_homolysis_ev": 4.292}
{"bond": "C-H", "radicals_formed": "[CH2]OC(C)CC + hydrogen atom ([H])", "enthalpy_of_homolysis_ev": 4.149}
{"bond": "C-H", "radicals_formed": "CC[C](C)OC + hydrogen atom ([H])", "enthalpy_of_homolysis_ev": 4.138}
{"bond": "C-C", "radicals_formed": "methyl radical ([CH3]) + [CH2]C(C)OC", "enthalpy_of_homolysis_ev": 3.936}
{"bond": "C-C", "radicals_formed": "CC[CH]OC + methyl radical ([CH3])", "enthalpy_of_homolysis_ev": 3.741}
{"bond": "C-O", "radicals_formed": "C[CH]CC + methoxy radical (C[O])", "enthalpy_of_homolysis_ev": 3.738}
{"bond": "C-C", "radicals_formed": "ethyl radical ([CH2]C) + C[CH]OC", "enthalpy_of_homolysis_ev": 3.679}
{"bond": "C-O", "radicals_formed": "CCC(C)[O] + methyl radical ([CH3])", "enthalpy_of_homolysis_ev": 3.636}

NC1COC(C=O)C1:

{"bond": "N-H", "radicals_formed": "[NH]C1COC(C=O)C1 + hydrogen atom ([H])", "enthalpy_of_homolysis_ev": 4.429}
{"bond": "C-H", "radicals_formed": "NC1[CH]C(C=O)OC1 + hydrogen atom ([H])", "enthalpy_of_homolysis_ev": 4.347}
{"bond": "C-H", "radicals_formed": "NC1[CH]OC(C=O)C1 + hydrogen atom ([H])", "enthalpy_of_homolysis_ev": 4.115}
{"bond": "C-H", "radicals_formed": "N[C]1COC(C=O)C1 + hydrogen atom ([H])", "enthalpy_of_homolysis_ev": 4.085}
{"bond": "C-H", "radicals_formed": "NC1COC([C]=O)C1 + hydrogen atom ([H])", "enthalpy_of_homolysis_ev": 3.955}
{"bond": "C-N", "radicals_formed": "amino radical ([NH2]) + O=CC1C[CH]CO1", "enthalpy_of_homolysis_ev": 3.774}
{"bond": "C-H", "radicals_formed": "NC1CO[C](C=O)C1 + hydrogen atom ([H])", "enthalpy_of_homolysis_ev": 3.474}
{"bond": "C-C", "radicals_formed": "NC1C[CH]OC1 + formyl radical ([CH]=O)", "enthalpy_of_homolysis_ev": 3.431}

c1ccc2c(c1)CCCCSC2:

{"bond": "C-H", "radicals_formed": "[c]1ccc2c(c1)CSCCCC2 + hydrogen atom ([H])", "enthalpy_of_homolysis_ev": 4.895}
{"bond": "C-H", "radicals_formed": "[c]1cccc2c1CSCCCC2 + hydrogen atom ([H])", "enthalpy_of_homolysis_ev": 4.893}
{"bond": "C-H", "radicals_formed": "[c]1ccc2c(c1)CCCCSC2 + hydrogen atom ([H])", "enthalpy_of_homolysis_ev": 4.888}
{"bond": "C-H", "radicals_formed": "[c]1cccc2c1CCCCSC2 + hydrogen atom ([H])", "enthalpy_of_homolysis_ev": 4.868}
{"bond": "C-H", "radicals_formed": "[CH]1CCSCc2ccccc2C1 + hydrogen atom ([H])", "enthalpy_of_homolysis_ev": 4.243}
{"bond": "C-H", "radicals_formed": "[CH]1CCc2ccccc2CSC1 + hydrogen atom ([H])", "enthalpy_of_homolysis_ev": 4.100}
{"bond": "C-H", "radicals_formed": "[CH]1CCCc2ccccc2CS1 + hydrogen atom ([H])", "enthalpy_of_homolysis_ev": 3.985}
{"bond": "C-H", "radicals_formed": "[CH]1CCCSCc2ccccc21 + hydrogen atom ([H])", "enthalpy_of_homolysis_ev": 3.968}
{"bond": "C-H", "radicals_formed": "[CH]1SCCCCc2ccccc21 + hydrogen atom ([H])", "enthalpy_of_homolysis_ev": 3.773}

CC(=O)Nc1cnccc1N:

{"bond": "C-H", "radicals_formed": "CC(=O)Nc1cnc[c]c1N + hydrogen atom ([H])", "enthalpy_of_homolysis_ev": 4.925}
{"bond": "C-N", "radicals_formed": "CC([NH])=O + Nc1[c]cncc1", "enthalpy_of_homolysis_ev": 4.846}
{"bond": "C-H", "radicals_formed": "CC(=O)Nc1cn[c]cc1N + hydrogen atom ([H])", "enthalpy_of_homolysis_ev": 4.690}
{"bond": "C-N", "radicals_formed": "CC(=O)Nc1[c]ccnc1 + amino radical ([NH2])", "enthalpy_of_homolysis_ev": 4.690}
{"bond": "C-H", "radicals_formed": "CC(=O)Nc1[c]nccc1N + hydrogen atom ([H])", "enthalpy_of_homolysis_ev": 4.615}
{"bond": "C-H", "radicals_formed": "[CH2]C(=O)Nc1cnccc1N + hydrogen atom ([H])", "enthalpy_of_homolysis_ev": 4.257}
{"bond": "N-H", "radicals_formed": "CC(=O)[N]c1cnccc1N + hydrogen atom ([H])", "enthalpy_of_homolysis_ev": 4.076}
{"bond": "N-H", "radicals_formed": "CC(=O)Nc1cnccc1[NH] + hydrogen atom ([H])", "enthalpy_of_homolysis_ev": 3.950}
{"bond": "C-C", "radicals_formed": "methyl radical ([CH3]) + Nc1ccncc1N[C]=O", "enthalpy_of_homolysis_ev": 3.894}
{"bond": "C-N", "radicals_formed": "acetyl radical (C[C]=O) + [NH]c1cnccc1N", "enthalpy_of_homolysis_ev": 3.416}